## Proton affinities, computed (isolated molecules, 298.15 K, ±0.02 eV)

### O=C(O)C12CCC(CCO)C1CC2

ion formed: atom | proton affinity (eV)
- OCCC1CCC2(C(O)=[OH+])CCC12: O | 9.443

### O=C(O)C12CCCC1C(F)NC2

- O=C(O)C12CCCC1C(F)[NH2+]C2: N | 9.462
- OC(=[OH+])C12CCCC1C(F)NC2: O | 8.952

### O=C(O)C12CCCC1C2

- OC(=[OH+])C12CCCC1C2: O | 8.764

### O=C(O)C1CC(C(F)(F)F)CCS1

- O=C(O)C1CC(C(F)(F)F)CC[SH+]1: S | 8.478

### O=C(O)C1CC(S)(Br)CC(Br)(C(F)(F)F)S1

- OC(=[OH+])C1CC(S)(Br)CC(Br)(C(F)(F)F)S1: O | 8.370
- O=C(O)C1CC(S)(Br)CC(Br)(C(F)(F)F)[SH+]1: S | 8.123
- O=C(O)C1CC([SH2+])(Br)CC(Br)(C(F)(F)F)S1: S | 7.841